# Computed reaction enthalpies from bond strengths (isolated molecules, 298.15 K, bond dissociation enthalpies in kcal/mol, ±0.6 kcal/mol)

C=CCNC(=O)C(O)C[N+](=O)[O-] + N → C=CCN + NC(=O)C(O)C[N+](=O)[O-]: ΔH 5.6 kcal/mol
  broken: C-N in C=CCNC(=O)C(O)C[N+](=O)[O-] 86.1, N-H in N 107.2
  formed: C-N in C=CCN 71.0, N-H in NC(=O)C(O)C[N+](=O)[O-] 116.7

Cc1ccc(Cc2ccccc2)cc1 + O → CO + c1ccc(Cc2ccccc2)cc1: ΔH 17.3 kcal/mol
  broken: C-C in Cc1ccc(Cc2ccccc2)cc1 103.3, O-H in O 118.6
  formed: C-O in CO 91.8, C-H in c1ccc(Cc2ccccc2)cc1 112.8

CC(=O)NCC(=O)Nc1cccc(OC(C)=O)c1 + [H][H] → CC(=O)Nc1cccc(OC(C)=O)c1 + CC(N)=O: ΔH -10.8 kcal/mol
  broken: C-N in CC(=O)NCC(=O)Nc1cccc(OC(C)=O)c1 94.6, H-H in [H][H] 104.1
  formed: C-H in CC(=O)Nc1cccc(OC(C)=O)c1 97.9, N-H in CC(N)=O 111.6

CCC12CCCCC1NCNC2 + C → CC + CC12CCCCC1NCNC2: ΔH 0.9 kcal/mol
  broken: C-C in CCC12CCCCC1NCNC2 86.2, C-H in C 104.7
  formed: C-C in CC 90.0, C-H in CC12CCCCC1NCNC2 100.0

C=COC(C)=O + ClCl → CC(=O)OC=CCl + Cl: ΔH -27.0 kcal/mol
  broken: C-H in C=COC(C)=O 114.1, Cl-Cl in ClCl 57.8
  formed: C-Cl in CC(=O)OC=CCl 95.9, H-Cl in Cl 103.0